Relaxed molecules, calculated positions (Å). Atoms in the order of the SMILES, hydrogens last

## CCC(=O)OC(=O)CC1CC1

atom x y z
C1 0.613 -3.172 -0.006
C2 -0.111 -2.168 -0.882
C3 -0.882 -1.160 -0.080
O4 -0.981 -1.132 1.116
O5 -1.502 -0.268 -0.900
C6 -2.061 0.890 -0.335
O7 -3.186 1.163 -0.609
C8 -1.117 1.748 0.465
C9 0.231 1.927 -0.188
C10 1.357 2.488 0.629
C11 1.393 1.048 0.194
H12 1.320 -2.673 0.654
H13 -0.089 -3.720 0.617
H14 1.159 -3.884 -0.621
H15 0.580 -1.610 -1.517
H16 -0.816 -2.652 -1.559
H17 -0.997 1.291 1.447
H18 -1.621 2.704 0.593
H19 0.199 2.241 -1.222
H20 2.032 3.181 0.154
H21 1.160 2.685 1.673
H22 2.093 0.773 -0.579
H23 1.226 0.299 0.954

## CSCC1CCC1

atom x y z
C1 -0.590 -1.035 2.742
S2 -0.985 -1.895 1.210
C3 0.354 -1.286 0.162
C4 0.244 0.176 -0.204
C5 1.189 0.723 -1.302
C6 0.015 1.588 -1.810
C7 -0.949 0.634 -1.068
H8 -1.289 -1.393 3.494
H9 0.423 -1.271 3.061
H10 -0.706 0.042 2.642
H11 1.308 -1.501 0.649
H12 0.302 -1.896 -0.743
H13 0.320 0.801 0.688
H14 2.103 1.223 -0.989
H15 1.438 -0.063 -2.017
H16 -0.107 1.696 -2.884
H17 0.025 2.575 -1.353
H18 -1.813 1.059 -0.563
H19 -1.283 -0.178 -1.715